**Calculated conformers (isolated molecules, atoms numbered as in the SMILES, hydrogens last, machine-learned potential, ±0.1 kcal/mol)**

CC(=O)[C@H]1[C@H]2[C@H](CS[C@@H](S(=O)(=O)Nc3n[nH]cc3N)[C@H]2O)C[C@H]1F:

conformer	shape	relative energy (kcal/mol)
1	C1-C2-C4-C5 -170°; S8-C9-S10-O11 -163°; C9-S10-N13-C14 -102°; S10-N13-C14-N15 -139°; C17-C18-N19-H37 -11°; hydrogen bond N19-H···O11 2.22 Å; hydrogen bond O21-H···O12 1.97 Å	0.00
2	C1-C2-C4-C5 -170°; S8-C9-S10-O11 -50°; C9-S10-N13-C14 115°; S10-N13-C14-N15 -86°; C17-C18-N19-H37 26°; hydrogen bond O21-H···N15 1.90 Å	0.23
3	C1-C2-C4-C5 -170°; S8-C9-S10-O11 -159°; C9-S10-N13-C14 -52°; S10-N13-C14-N15 158°; C17-C18-N19-H37 145°; hydrogen bond N19-H···O11 2.07 Å; hydrogen bond O21-H···O12 1.96 Å	0.33
4	C1-C2-C4-C5 -81°; S8-C9-S10-O11 90°; C9-S10-N13-C14 -56°; S10-N13-C14-N15 101°; C17-C18-N19-H37 72°; hydrogen bond N19-H···O11 2.26 Å; hydrogen bond O21-H···O11 1.95 Å	0.73
5	C1-C2-C4-C5 156°; S8-C9-S10-O11 -158°; C9-S10-N13-C14 -49°; S10-N13-C14-N15 153°; C17-C18-N19-H37 24°; hydrogen bond N19-H···O11 2.07 Å; hydrogen bond O21-H···O12 1.96 Å	2.53

CC(=O)[C@H]1[C@H]2[C@H](CS[C@@H](S(=O)(=O)Nc3n[nH]cc3N)[C@@H]2O)C[C@H]1F:

conformer	shape	relative energy (kcal/mol)
1	C1-C2-C4-C5 -172°; S8-C9-S10-O11 80°; C9-S10-N13-C14 57°; S10-N13-C14-N15 -100°; C17-C18-N19-H37 145°; hydrogen bond N13-H···O21 2.26 Å; hydrogen bond N19-H···O12 2.21 Å; hydrogen bond O21-H···N15 2.13 Å	0.00
2	C1-C2-C4-C5 175°; S8-C9-S10-O11 40°; C9-S10-N13-C14 -60°; S10-N13-C14-N15 104°; C17-C18-N19-H37 -143°; C4 on C5 axial; C22 on C6 equatorial; S10 on C9 axial; O21 on C20 axial; hydrogen bond N19-H···O12 2.17 Å	2.04
3	C1-C2-C4-C5 -162°; S8-C9-S10-O11 51°; C9-S10-N13-C14 -103°; S10-N13-C14-N15 -137°; C17-C18-N19-H37 116°; hydrogen bond N19-H···O12 2.20 Å; hydrogen bond O21-H···O3 2.03 Å	4.40
4	C1-C2-C4-C5 155°; S8-C9-S10-O11 178°; C9-S10-N13-C14 61°; S10-N13-C14-N15 -107°; C17-C18-N19-H37 -83°; hydrogen bond N19-H···O12 2.17 Å; hydrogen bond O21-H···O11 2.01 Å	4.88
5	C1-C2-C4-C5 154°; S8-C9-S10-O11 52°; C9-S10-N13-C14 -86°; S10-N13-C14-N15 -91°; C17-C18-N19-H37 -19°; hydrogen bond O21-H···O12 2.01 Å	6.33

CC(=O)[C@H]1[C@H]2[C@@H](CS[C@H](S(=O)(=O)Nc3n[nH]cc3N)[C@H]2O)C[C@H]1F:

conformer	shape	relative energy (kcal/mol)
1	C1-C2-C4-C5 -175°; S8-C9-S10-O11 174°; C9-S10-N13-C14 64°; S10-N13-C14-N15 -104°; C17-C18-N19-H37 144°; C4 on C5 equatorial; C22 on C6 equatorial; S10 on C9 axial; O21 on C20 axial; hydrogen bond N19-H···O11 2.18 Å	0.00
2	C1-C2-C4-C5 -30°; S8-C9-S10-O11 178°; C9-S10-N13-C14 64°; S10-N13-C14-N15 -104°; C17-C18-N19-H37 143°; C4 on C5 equatorial; C22 on C6 equatorial; S10 on C9 axial; O21 on C20 axial; hydrogen bond N19-H···O11 2.20 Å	0.43
3	C1-C2-C4-C5 177°; S8-C9-S10-O11 80°; C9-S10-N13-C14 -85°; S10-N13-C14-N15 -158°; C17-C18-N19-H37 122°; C4 on C5 equatorial; C22 on C6 equatorial; S10 on C9 axial; O21 on C20 axial; hydrogen bond N19-H···O11 2.13 Å	2.16
4	C1-C2-C4-C5 -101°; S8-C9-S10-O11 -56°; C9-S10-N13-C14 49°; S10-N13-C14-N15 -151°; C17-C18-N19-H37 -152°; C4 on C5 equatorial; C22 on C6 equatorial; S10 on C9 axial; O21 on C20 axial; hydrogen bond N19-H···O12 2.04 Å; hydrogen bond O21-H···O3 2.25 Å	2.59
5	C1-C2-C4-C5 178°; S8-C9-S10-O11 70°; C9-S10-N13-C14 -99°; S10-N13-C14-N15 -103°; C17-C18-N19-H37 -125°; C4 on C5 equatorial; C22 on C6 equatorial; S10 on C9 axial; O21 on C20 axial	2.67